Conformers, calculated (isolated molecules, atoms numbered as in the SMILES, hydrogens last, ±0.4 kJ/mol)

**C=CN(c1cnc(F)[nH]1)c1cc(NC(C)=O)cc(NC)c1N**

conformer: shape | relative energy (kJ/mol)
1: C1-C2-N3-C4 -153°; C2-N3-C4-C5 19°; C2-N3-C10-C11 -108°; C11-C12-N13-C14 -11°; C12-N13-C14-C15 -176° | 0.0
2: C1-C2-N3-C4 164°; C2-N3-C4-C5 -35°; C2-N3-C10-C11 62°; C11-C12-N13-C14 -176°; C12-N13-C14-C15 178° | 0.6
3: C1-C2-N3-C4 1°; C2-N3-C4-C5 -62°; C2-N3-C10-C11 -40°; C11-C12-N13-C14 179°; C12-N13-C14-C15 -177° | 2.1
4: C1-C2-N3-C4 -4°; C2-N3-C4-C5 126°; C2-N3-C10-C11 -40°; C11-C12-N13-C14 176°; C12-N13-C14-C15 -177° | 2.5
5: C1-C2-N3-C4 -152°; C2-N3-C4-C5 -133°; C2-N3-C10-C11 -107°; C11-C12-N13-C14 178°; C12-N13-C14-C15 179° | 5.3

**CC(C)(c1nnnn1[C@](F)(CCO)S(C)(=O)=O)[C@H](F)CCl**

1: C1-C2-C4-N5 129°; N7-N8-C9-F10 167°; N8-C9-C11-C12 51°; C9-C11-C12-O13 54°; C11-C12-O13-H32 65° | 0.0
2: C1-C2-C4-N5 4°; N7-N8-C9-F10 174°; N8-C9-C11-C12 -171°; C9-C11-C12-O13 -56°; C11-C12-O13-H32 81°; hydrogen bond O13-H···O16 2.16 Å | 0.4
3: C1-C2-C4-N5 10°; N7-N8-C9-F10 165°; N8-C9-C11-C12 176°; C9-C11-C12-O13 -176°; C11-C12-O13-H32 72° | 3.9
4: C1-C2-C4-N5 -131°; N7-N8-C9-F10 -150°; N8-C9-C11-C12 -38°; C9-C11-C12-O13 77°; C11-C12-O13-H32 -161° | 8.1
5: C1-C2-C4-N5 173°; N7-N8-C9-F10 161°; N8-C9-C11-C12 -69°; C9-C11-C12-O13 -59°; C11-C12-O13-H32 -42°; hydrogen bond O13-H···O17 2.29 Å | 12.7

**CC(C)(c1nnnn1[C@](F)(CCO)S(C)(=O)=O)[C@@H](F)CCl**

1: C1-C2-C4-N5 146°; N7-N8-C9-F10 168°; N8-C9-C11-C12 59°; C9-C11-C12-O13 72°; C11-C12-O13-H32 -81° | 0.0
2: C1-C2-C4-N5 -116°; N7-N8-C9-F10 173°; N8-C9-C11-C12 75°; C9-C11-C12-O13 -61°; C11-C12-O13-H32 -176° | 5.2
3: C1-C2-C4-N5 119°; N7-N8-C9-F10 176°; N8-C9-C11-C12 -172°; C9-C11-C12-O13 -56°; C11-C12-O13-H32 80°; hydrogen bond O13-H···O16 2.16 Å | 8.6
4: C1-C2-C4-N5 -141°; N7-N8-C9-F10 -164°; N8-C9-C11-C12 -172°; C9-C11-C12-O13 -57°; C11-C12-O13-H32 82°; hydrogen bond O13-H···O16 2.18 Å | 11.5
5: C1-C2-C4-N5 118°; N7-N8-C9-F10 -176°; N8-C9-C11-C12 59°; C9-C11-C12-O13 65°; C11-C12-O13-H32 67° | 12.7

**C=C[C@]12[C@H](Br)CC[C@]1(B(O)O)CCN2C(F)F**

1: C1-C2-C3-C4 7°; C7-C8-B9-O10 -37°; C8-B9-O10-H26 -176°; C8-B9-O11-H27 -5°; C13-N14-C15-F16 69°; hydrogen bond O11-H···N14 1.94 Å | 0.0
2: C1-C2-C3-C4 -135°; C7-C8-B9-O10 -139°; C8-B9-O10-H26 179°; C8-B9-O11-H27 -176°; C13-N14-C15-F16 -41° | 23.1
3: C1-C2-C3-C4 15°; C7-C8-B9-O10 -138°; C8-B9-O10-H26 179°; C8-B9-O11-H27 -176°; C13-N14-C15-F16 67° | 29.8

**C=C[C@]12[C@H](Br)CC[C@@]1(B(O)O)CCN2C(F)F**

1: C1-C2-C3-C4 26°; C7-C8-B9-O10 18°; C8-B9-O10-H26 177°; C8-B9-O11-H27 7°; C13-N14-C15-F16 -68°; hydrogen bond O11-H···N14 2.13 Å | 0.0
2: C1-C2-C3-C4 -142°; C7-C8-B9-O10 20°; C8-B9-O10-H26 -4°; C8-B9-O11-H27 11°; C13-N14-C15-F16 49°; hydrogen bond O11-H···N14 2.18 Å | 4.6
3: C1-C2-C3-C4 -145°; C7-C8-B9-O10 -21°; C8-B9-O10-H26 -177°; C8-B9-O11-H27 178°; C13-N14-C15-F16 -60° | 7.8

**C=C[C@]12[C@@H](Br)CC[C@]1(B(O)O)CCN2C(F)F**

1: C1-C2-C3-C4 2°; C7-C8-B9-O10 -27°; C8-B9-O10-H26 -175°; C8-B9-O11-H27 -21°; C13-N14-C15-F16 -51°; hydrogen bond O11-H···N14 2.05 Å | 0.0
2: C1-C2-C3-C4 -49°; C7-C8-B9-O10 -26°; C8-B9-O10-H26 -175°; C8-B9-O11-H27 -24°; C13-N14-C15-F16 67°; hydrogen bond O11-H···N14 2.06 Å | 4.4